Bond dissociation enthalpies, calculated (isolated molecules, 298.15 K, ±0.5 kcal/mol)

ON=CC12CCCCC1CCCO2

bond,radicals formed,bond dissociation enthalpy (kcal/mol)
N-O,[OH] + [N]=CC12CCCCC1CCCO2,59.9
O-H,[O]N=CC12CCCCC1CCCO2 + [H],83.8
C-C,[CH]=NO + C1CCC2CCCO[C]2C1,90.5
C-H,ON=CC12CCCC[C]1CCCO2 + [H],96.5
C-H,ON=CC12CCCCC1CC[CH]O2 + [H],96.8
C-H,ON=CC12CCC[CH]C1CCCO2 + [H],98.3
C-H,ON=CC12CCCCC1C[CH]CO2 + [H],99.3
C-H,ON=CC12CCCCC1[CH]CCO2 + [H],99.3
C-H,ON=CC12CC[CH]CC1CCCO2 + [H],99.4
C-H,ON=CC12C[CH]CCC1CCCO2 + [H],99.5
C-H,ON=CC12[CH]CCCC1CCCO2 + [H],100.6
C-H,ON=[C]C12CCCCC1CCCO2 + [H],103.6

ON=CC1C2CCCC12

bond,radicals formed,bond dissociation enthalpy (kcal/mol)
N-O,[OH] + [N]=CC1C2CCCC12,61.8
O-H,[O]N=CC1C2CCCC12 + [H],84.5
C-H,ON=C[C]1C2CCCC12 + [H],95.8
C-H,ON=CC1C2[CH]CCC21 + [H],96.6
C-H,ON=CC1C2C[CH]CC12 + [H],97.6
C-H,ON=[C]C1C2CCCC12 + [H],104.0
C-C,[CH]=NO + [CH]1C2CCCC12,105.8
C-H,ON=CC1[C]2CCCC21 + [H],109.8

ON=CC1CC(Br)CS1

bond,radicals formed,bond dissociation enthalpy (kcal/mol)
N-O,[OH] + [N]=CC1CC(Br)CS1,62.4
C-Br,ON=CC1C[CH]CS1 + [Br],69.7
C-H,ON=C[C]1CC(Br)CS1 + [H],78.9
O-H,[O]N=CC1CC(Br)CS1 + [H],85.0
C-H,ON=CC1CC(Br)[CH]S1 + [H],87.8
C-C,[CH]=NO + BrC1C[CH]SC1,88.6
C-H,ON=CC1[CH]C(Br)CS1 + [H],97.2
C-H,ON=CC1C[C](Br)CS1 + [H],97.8
C-H,ON=[C]C1CC(Br)CS1 + [H],106.2